## Computed reaction energies (gas phase, 298.15 K, machine-learned potential, ±4 kJ/mol)

{"reaction": "CC(Cl)CNC(=O)c1cccc(C=O)c1 = C=CCNC(=O)c1cccc(C=O)c1 + Cl", "type": "reverse of the addition of hydrogen chloride to the C=C bond", "heat_of_reaction_kj_per_mol": 82.2}
{"reaction": "C=CCNC(=O)c1ccc(Cl)c(C=O)c1 + Cl = C=CCNC(=O)c1cccc(C=O)c1 + ClCl", "type": "reverse of the chlorination of the aromatic ring", "heat_of_reaction_kj_per_mol": 114.3}
{"reaction": "C=CCNC(=O)c1cc(CC)cc([N+](=O)[O-])c1 + O = C=CCNC(=O)c1cccc(CC)c1 + O[N+](=O)[O-]", "type": "reverse of the nitration of the aromatic ring with nitric acid", "heat_of_reaction_kj_per_mol": 127.9}
{"reaction": "CCc1cccc(C(=O)NCCCO)c1 = C=CCNC(=O)c1cccc(CC)c1 + O", "type": "reverse of the addition of water to the C=C bond", "heat_of_reaction_kj_per_mol": 42.0}
{"reaction": "NCc1cccc(C(=O)NCCCO)c1 = C=CCNC(=O)c1cccc(CN)c1 + O", "type": "reverse of the addition of water to the C=C bond", "heat_of_reaction_kj_per_mol": 43.9}
{"reaction": "C=CCNC(=O)c1cc(CN)ccc1[N+](=O)[O-] + O = C=CCNC(=O)c1cccc(CN)c1 + O[N+](=O)[O-]", "type": "reverse of the nitration of the aromatic ring with nitric acid", "heat_of_reaction_kj_per_mol": 107.5}
{"reaction": "C=CCNC(=O)c1cc(F)cc([N+](=O)[O-])c1 + O = C=CCNC(=O)c1cccc(F)c1 + O[N+](=O)[O-]", "type": "reverse of the nitration of the aromatic ring with nitric acid", "heat_of_reaction_kj_per_mol": 120.1}
{"reaction": "C=CCNC(=O)c1cc(F)cc(Cl)c1 + Cl = C=CCNC(=O)c1cccc(F)c1 + ClCl", "type": "reverse of the chlorination of the aromatic ring", "heat_of_reaction_kj_per_mol": 118.3}
{"reaction": "C=CCNC(=O)c1cc(NC(C)=O)ccc1[N+](=O)[O-] + O = C=CCNC(=O)c1cccc(NC(C)=O)c1 + O[N+](=O)[O-]", "type": "reverse of the nitration of the aromatic ring with nitric acid", "heat_of_reaction_kj_per_mol": 105.4}
{"reaction": "CC(=O)Nc1cccc(C(=O)NCC(Br)CBr)c1 = C=CCNC(=O)c1cccc(NC(C)=O)c1 + BrBr", "type": "reverse of the addition of bromine to the C=C bond", "heat_of_reaction_kj_per_mol": 127.6}
{"reaction": "C=CCNC(=O)c1ccc(Cl)c(O)c1 + Cl = C=CCNC(=O)c1cccc(O)c1 + ClCl", "type": "reverse of the chlorination of the aromatic ring", "heat_of_reaction_kj_per_mol": 125.3}
{"reaction": "O=C(NCCCBr)c1cccc(O)c1 = C=CCNC(=O)c1cccc(O)c1 + Br", "type": "reverse of the addition of hydrogen bromide to the C=C bond", "heat_of_reaction_kj_per_mol": 71.7}
{"reaction": "C=CCN + CC(=O)Oc1cccc(C(=O)O)c1 = C=CCNC(=O)c1cccc(OC(C)=O)c1 + O", "type": "reverse of the hydrolysis of the C(=O)-N bond", "heat_of_reaction_kj_per_mol": -22.1}
{"reaction": "CC(=O)Oc1cccc(C(=O)NCC(C)Br)c1 = C=CCNC(=O)c1cccc(OC(C)=O)c1 + Br", "type": "reverse of the addition of hydrogen bromide to the C=C bond", "heat_of_reaction_kj_per_mol": 91.1}
{"reaction": "CSc1cccc(C(=O)NCC(C)Cl)c1 = C=CCNC(=O)c1cccc(SC)c1 + Cl", "type": "reverse of the addition of hydrogen chloride to the C=C bond", "heat_of_reaction_kj_per_mol": 83.3}
{"reaction": "C=CCNC(=O)c1cccc(S(C)=O)c1 + O = C=CCNC(=O)c1cccc(SC)c1 + OO", "type": "reverse of the oxidation of the sulfur atom with hydrogen peroxide", "heat_of_reaction_kj_per_mol": 212.4}